Isomers (computed, isolated molecules, 298.15 K):

C14H23ClO (±1.1 kJ/mol)

isomer	relative enthalpy (kJ/mol)
CCO[C@H]1CC[C@H]2CCC[C@@]23CC[C@@H](Cl)[C@@H]13	0
CCO[C@H]1CC[C@H]2CCC[C@]23CC[C@@H](Cl)[C@@H]13	12
CCO[C@H]1CC[C@H]2CCC[C@@]23CC[C@H](Cl)[C@H]13	82
CCO[C@H]1CC[C@H]2CCC[C@@]23CC[C@@H](Cl)[C@H]13	84

C10H14N4S (±1 kJ/mol)

isomer	relative enthalpy (kJ/mol)
c1nnnc2c1[C@H]1CCNCCC[C@H]1S2	0
c1nnnc2c1[C@H]1CCNCCC[C@@H]1S2	5

C2H2N6O (±1.7 kJ/mol)

isomer	relative enthalpy (kJ/mol)
N#CN(O)c1nnn[nH]1	0
N#CNNc1nnon1	33

C6H9BrO (±0.8 kJ/mol)

isomer	relative enthalpy (kJ/mol)
O=C[C@H]1CCC[C@@H]1Br	0
O=C[C@H]1CCC[C@H]1Br	3

C12H9F3O (±1.1 kJ/mol)

isomer	relative enthalpy (kJ/mol)
O=C/C=C/C=C/c1ccc(C(F)(F)F)cc1	0
O=C/C=C\C=C\c1ccc(C(F)(F)F)cc1	10
O=C/C=C/C=C\c1ccc(C(F)(F)F)cc1	11
O=C/C=C\C=C/c1ccc(C(F)(F)F)cc1	23

C6H15BO2Si (±0.8 kJ/mol)

isomer	relative enthalpy (kJ/mol)
C[Si](C)(C)/C=C/CB(O)O	0
C[Si](C)(C)/C=C\CB(O)O	6

C7H9F3O2 (±0.9 kJ/mol)

isomer	relative enthalpy (kJ/mol)
CC(=O)C/C(C)=C\OC(F)(F)F	0
CC(=O)C/C(C)=C/OC(F)(F)F	3

C11H23N5 (±1.1 kJ/mol)

isomer	relative enthalpy (kJ/mol)
C1C[C@H]2CNCC[C@H]3NCNC[C@]23NCN1	0
C1C[C@H]2CNCC[C@@H]3NCNC[C@@]23NCN1	6
C1C[C@H]2CNCC[C@H]3NCNC[C@@]23NCN1	19
C1C[C@H]2CNCC[C@@H]3NCNC[C@]23NCN1	24